Reaction enthalpies from bond strengths (calculated, gas phase, 298.15 K, bond dissociation enthalpies in kcal/mol, ±0.5 kcal/mol):

C#Cc1cccc(N)n1 + hydrogen chloride (Cl) -> chloroacetylene (C#CCl) + 2-aminopyridine (Nc1ccccn1); broken C-C in C#Cc1cccc(N)n1 133.5, Cl-H in hydrogen chloride (Cl) 103.0; formed C-Cl in chloroacetylene (C#CCl) 109.6, C-H in 2-aminopyridine (Nc1ccccn1) 107.4; ΔH 236.5 - 217.0 = 19.5 kcal/mol

C#CCC(C=O)COC + hydrogen peroxide (OO) -> COCO + C#CCC(O)C=O; broken C-C in C#CCC(C=O)COC 78.6, O-O in hydrogen peroxide (OO) 50.1; formed C-O in COCO 97.7, C-O in C#CCC(O)C=O 88.5; ΔH 128.7 - 186.2 = -57.5 kcal/mol